Bond strengths, calculated (isolated molecules, 298.15 K, some bonds left out, ±2 kJ/mol):

**CC(=O)OCC=NCC(N)=O**

bond	radicals formed	bond dissociation enthalpy (kJ/mol)
C-N	CC(=O)OCC=[N] + [CH2]C(N)=O	317
C-O	CC([O])=O + [CH2]C=NCC(N)=O	323
C-C	[CH2]N=CCOC(C)=O + N[C]=O	329
C-H	CC(=O)OCC=N[CH]C(N)=O + [H]	359
C-H	CC(=O)O[CH]C=NCC(N)=O + [H]	371
C-C	[CH2]OC(C)=O + [CH]=NCC(N)=O	381
C-C	[CH3] + NC(=O)CN=CCO[C]=O	404
C-H	CC(=O)OC[C]=NCC(N)=O + [H]	407
C-H	[CH2]C(=O)OCC=NCC(N)=O + [H]	414
C-O	C[C]=O + NC(=O)CN=CC[O]	426
C-N	CC(=O)OCC=NC[C]=O + [NH2]	436
N-H	CC(=O)OCC=NCC([NH])=O + [H]	485

**C#CCc1cccc([Si](C)(C)C)c1**

bond	radicals formed	bond dissociation enthalpy (kJ/mol)
C-H	C#C[CH]c1cccc([Si](C)(C)C)c1 + [H]	331
C-C	C#C[CH2] + C[Si](C)(C)c1c[c]ccc1	379
C-Si	C#CCc1cccc([Si](C)C)c1 + [CH3]	382
C-H	C#CCc1cccc([Si]([CH2])(C)C)c1 + [H]	424
C-Si	C#CCc1c[c]ccc1 + C[Si](C)C	430
C-H	C#CCc1[c]c([Si](C)(C)C)ccc1 + [H]	461
C-H	C#CCc1cc[c]c([Si](C)(C)C)c1 + [H]	464
C-H	C#CCc1c[c]cc([Si](C)(C)C)c1 + [H]	468
C-C	[C]#C + [CH2]c1cccc([Si](C)(C)C)c1	469
C-H	C#CCc1[c]ccc([Si](C)(C)C)c1 + [H]	473
C-H	[C]#CCc1cccc([Si](C)(C)C)c1 + [H]	559

**O=C(Nc1cncnc1)c1cccc2c1NCCC2**

bond	radicals formed	bond dissociation enthalpy (kJ/mol)
C-N	O=[C]c1cccc2c1NCCC2 + [NH]c1cncnc1	345
N-H	O=C(Nc1cncnc1)c1cccc2c1[N]CCC2 + [H]	355
C-H	O=C(Nc1cncnc1)c1cccc2c1NCC[CH]2 + [H]	356
C-H	O=C(Nc1cncnc1)c1cccc2c1N[CH]CC2 + [H]	370
N-H	O=C([N]c1cncnc1)c1cccc2c1NCCC2 + [H]	400
C-H	O=C(Nc1cncnc1)c1cccc2c1NC[CH]C2 + [H]	421
C-H	O=C(Nc1[c]ncnc1)c1cccc2c1NCCC2 + [H]	440
C-C	O=[C]Nc1cncnc1 + [c]1cccc2c1NCCC2	445
C-H	O=C(Nc1cncnc1)c1[c]ccc2c1NCCC2 + [H]	456
C-H	O=C(Nc1cn[c]nc1)c1cccc2c1NCCC2 + [H]	459
C-H	O=C(Nc1cncnc1)c1cc[c]c2c1NCCC2 + [H]	470
C-H	O=C(Nc1cncnc1)c1c[c]cc2c1NCCC2 + [H]	478

**FCC=NCc1ccccc1**

bond	radicals formed	bond dissociation enthalpy (kJ/mol)
C-N	[N]=CCF + [CH2]c1ccccc1	266
C-H	FCC=N[CH]c1ccccc1 + [H]	322
C-H	F[CH]C=NCc1ccccc1 + [H]	366
C-C	[CH2]N=CCF + [c]1ccccc1	377
C-C	[CH2]F + [CH]=NCc1ccccc1	378
C-H	FC[C]=NCc1ccccc1 + [H]	409
C-F	[F] + [CH2]C=NCc1ccccc1	416
C-H	FCC=NCc1c[c]ccc1 + [H]	471
C-H	FCC=NCc1[c]cccc1 + [H]	471
C-H	FCC=NCc1cc[c]cc1 + [H]	472

**C=COCC(=C)S(C)(=O)=O**

bond	radicals formed	bond dissociation enthalpy (kJ/mol)
C-O	C=C[O] + [CH2]C(=C)S(C)(=O)=O	218
C-S	C=COCC(=C)[S](=O)=O + [CH3]	303
C-S	C=[C]COC=C + C[S](=O)=O	336
C-H	C=CO[CH]C(=C)S(C)(=O)=O + [H]	349
C-C	[CH2]OC=C + C=[C]S(C)(=O)=O	421
C-O	[CH]=C + C=C(C[O])S(C)(=O)=O	423
C-H	[CH2]S(=O)(=O)C(=C)COC=C + [H]	437
C-H	C=[C]OCC(=C)S(C)(=O)=O + [H]	459
C-H	[CH]=C(COC=C)S(C)(=O)=O + [H]	466
C-H	[CH]=COCC(=C)S(C)(=O)=O + [H]	472

**CS(=O)CO[SiH2]c1cccs1**

bond	radicals formed	bond dissociation enthalpy (kJ/mol)
C-S	C[S]=O + [CH2]O[SiH2]c1cccs1	222
C-S	[CH3] + O=[S]CO[SiH2]c1cccs1	238
Si-H	CS(=O)CO[SiH]c1cccs1 + [H]	389
C-H	CS(=O)[CH]O[SiH2]c1cccs1 + [H]	404
C-O	[CH2]S(C)=O + [O][SiH2]c1cccs1	410
C-H	[CH2]S(=O)CO[SiH2]c1cccs1 + [H]	428
C-Si	CS(=O)CO[SiH2] + [c]1cccs1	463
C-H	CS(=O)CO[SiH2]c1c[c]cs1 + [H]	482
C-H	CS(=O)CO[SiH2]c1[c]ccs1 + [H]	485
C-H	CS(=O)CO[SiH2]c1cc[c]s1 + [H]	490

**C=C(C)C(Cl)CS(C)(=O)=O**

bond	radicals formed	bond dissociation enthalpy (kJ/mol)
C-Cl	C=C(C)[CH]CS(C)(=O)=O + [Cl]	289
C-S	[CH2]C(Cl)C(=C)C + C[S](=O)=O	294
C-S	C=C(C)C(Cl)C[S](=O)=O + [CH3]	301
C-C	C=C(C)[CH]Cl + [CH2]S(C)(=O)=O	323
C-H	C=C(C)[C](Cl)CS(C)(=O)=O + [H]	350
C-H	[CH2]C(=C)C(Cl)CS(C)(=O)=O + [H]	374
C-C	C=[C]C + CS(=O)(=O)C[CH]Cl	396
C-H	C=C(C)C(Cl)[CH]S(C)(=O)=O + [H]	418
C-C	C=[C]C(Cl)CS(C)(=O)=O + [CH3]	419
C-H	[CH2]S(=O)(=O)CC(Cl)C(=C)C + [H]	437
C-H	[CH]=C(C)C(Cl)CS(C)(=O)=O + [H]	471

**C=CCF**

bond	radicals formed	bond dissociation enthalpy (kJ/mol)
C-H	C=C[CH]F + [H]	353
C-F	[CH2]C=C + [F]	407
C-C	[CH]=C + [CH2]F	426
C-H	C=[C]CF + [H]	458
C-H	[CH]=CCF + [H]	467